**Computed bonds broken and formed (isolated molecules, 298.15 K, bond dissociation enthalpies in kJ/mol, ±2 kJ/mol)**

N#CCBCCl + water (O) → OBCCl + acetonitrile (CC#N)
Broken: B-C in N#CCBCCl 415, O-H in water (O) 496
Formed: B-O in OBCCl 645, C-H in acetonitrile (CC#N) 403
ΔH = 911 - 1048 = -137 kJ/mol

N#CC(O)Cc1ccc(N)cc1 + chloromethane (CCl) → methylamine (CN) + N#CC(O)Cc1ccc(Cl)cc1
Broken: N-C in N#CC(O)Cc1ccc(N)cc1 439, C-Cl in chloromethane (CCl) 350
Formed: N-C in methylamine (CN) 352, C-Cl in N#CC(O)Cc1ccc(Cl)cc1 405
ΔH = 789 - 757 = 32 kJ/mol